## Enthalpies of homolysis of FC(F)(F)OC1COCO1, computed (isolated molecules, 298.15 K, ±2 kJ/mol)

bond: radicals formed; enthalpy of homolysis (kJ/mol)
C-F: fluorine atom ([F]) + F[C](F)OC1COCO1; 536.1
C-O: F[C](F)F + [O]C1COCO1; 429.4
C-O: [O]C(F)(F)F + [CH]1COCO1; 420.7
C-H: FC(F)(F)O[C]1COCO1 + hydrogen atom ([H]); 421.2
C-H: FC(F)(F)OC1[CH]OCO1 + hydrogen atom ([H]); 400.3
C-H: FC(F)(F)OC1CO[CH]O1 + hydrogen atom ([H]); 400.3